# Torsional energies, computed (isolated molecules, the rest relaxed at each angle, atoms numbered as in the SMILES, hydrogens last, from a machine-learned potential, ±0.4 kJ/mol)

## CC(=N)C1CCC1

| C1-C2-C4-C5 angle (degrees) | energy (kJ/mol) |
| --- | --- |
| 0 | 10 |
| 60 | 0 |
| 120 | 7 |
| 180 | 1 |
| 240 | 7 |
| 300 | 0 |

## CS(=O)(=O)C1C=COC=C1

| C1-S2-C5-C6 angle (degrees) | energy (kJ/mol) |
| --- | --- |
| 0 | 22 |
| 60 | 0 |
| 120 | 22 |
| 180 | 11 |
| 240 | 22 |
| 300 | 0 |